A distorted molecule: calculated positions (pm) and forces (nN, ±0.014); atoms in the order of the SMILES, hydrogens last

## OCCNC(=S)NF

Energy above the relaxed shape: 1007 zJ

atom x y z Fx Fy Fz
O1 -79.5 -157.6 -139.1 -20.356 -29.346 7.247
C2 -41.6 -52.2 -165.2 21.308 12.933 -8.565
C3 86.5 -32.3 -70.7 -3.788 -3.376 -4.010
N4 38.9 -19.6 55.1 -1.587 7.325 8.887
C5 11.5 125.8 123.1 -0.533 -22.945 -0.171
S6 29.4 244.4 44.4 2.517 16.105 -9.001
N7 -50.2 110.4 242.6 0.737 0.828 3.636
F8 -19.0 -15.5 301.8 -0.214 0.147 -0.020
H9 -186.3 -173.8 -159.9 6.675 0.710 1.251
H10 0.9 -60.7 -265.5 0.515 2.663 -1.827
H11 -91.3 24.9 -149.4 -7.861 11.247 1.790
H12 136.0 40.1 -120.0 3.065 5.500 -0.714
H13 150.1 -116.9 -81.9 0.506 -1.692 0.055
H14 12.5 -96.1 114.3 0.358 -0.244 -0.448
H15 12.2 173.9 293.1 -1.341 0.150 1.892